# Calculated conformers of FC(F)(F)N1CCN(Cc2ccccc2)CC1 (gas phase, atoms numbered as in the SMILES, hydrogens last, from a machine-learned potential, ±0.004 eV)

| conformer | shape | energy above the lowest (eV) |
| --- | --- | --- |
| 1 | F1-C2-N5-C6 -64°; C7-N8-C9-C10 67°; N8-C9-C10-C11 -132°; C2 on N5 equatorial; C9 on N8 equatorial | 0.000 |
| 2 | F1-C2-N5-C6 177°; C7-N8-C9-C10 -63°; N8-C9-C10-C11 -89°; C2 on N5 equatorial; C9 on N8 equatorial | 0.057 |
| 3 | F1-C2-N5-C6 54°; C7-N8-C9-C10 -66°; N8-C9-C10-C11 130°; C2 on N5 axial; C9 on N8 equatorial | 0.090 |
| 4 | F1-C2-N5-C6 -67°; C7-N8-C9-C10 64°; N8-C9-C10-C11 89°; C2 on N5 axial; C9 on N8 equatorial | 0.148 |